Conformers (computed, gas phase, atoms numbered as in the SMILES, hydrogens last, machine-learned potential, ±0.004 eV):

C[Si](C)(C)CC(=O)/N=C/CC(=O)O:

conformer: shape | relative energy (eV)
1: C1-Si2-C5-C6 55°; Si2-C5-C6-O7 -91°; C5-C6-N8-C9 -130°; N8-C9-C10-C11 -125°; C9-C10-C11-O12 -4° | 0.000
2: C1-Si2-C5-C6 -75°; Si2-C5-C6-O7 -97°; C5-C6-N8-C9 -131°; N8-C9-C10-C11 -122°; C9-C10-C11-O12 1° | 0.000
3: C1-Si2-C5-C6 -64°; Si2-C5-C6-O7 -86°; C5-C6-N8-C9 130°; N8-C9-C10-C11 126°; C9-C10-C11-O12 2° | 0.005
4: C1-Si2-C5-C6 165°; Si2-C5-C6-O7 -93°; C5-C6-N8-C9 131°; N8-C9-C10-C11 130°; C9-C10-C11-O12 2° | 0.009

CNN(CP(C)C)c1nccnn1:

1: C1-N2-N3-C4 -98°; N2-N3-C4-P5 -88°; N3-C4-P5-C6 -49°; N2-N3-C8-N9 -175° | 0.000
2: C1-N2-N3-C4 112°; N2-N3-C4-P5 74°; N3-C4-P5-C6 170°; N2-N3-C8-N9 -171° | 0.011
3: C1-N2-N3-C4 109°; N2-N3-C4-P5 -83°; N3-C4-P5-C6 -177°; N2-N3-C8-N9 -178° | 0.020
4: C1-N2-N3-C4 -113°; N2-N3-C4-P5 68°; N3-C4-P5-C6 172°; N2-N3-C8-N9 178° | 0.038
5: C1-N2-N3-C4 -105°; N2-N3-C4-P5 -76°; N3-C4-P5-C6 -179°; N2-N3-C8-N9 0° | 0.054

CC(=O)N[C@]1(NN)CNC[C@]1(Cl)/C=N/[C@H]1CC[C@H](C(C)=O)C1:

1: C1-C2-N4-C5 -180°; C2-N4-C5-N6 55°; N4-C5-N6-N7 56°; C5-N6-N7-H28 -88°; C10-C11-C13-N14 -44°; hydrogen bond N4-H···N14 2.01 Å; hydrogen bond N6-H···O3 2.21 Å | 0.000
2: C1-C2-N4-C5 -177°; C2-N4-C5-N6 52°; N4-C5-N6-N7 56°; C5-N6-N7-H28 152°; C10-C11-C13-N14 -40°; hydrogen bond N4-H···N14 2.06 Å; hydrogen bond N6-H···O3 2.22 Å | 0.023
3: C1-C2-N4-C5 176°; C2-N4-C5-N6 158°; N4-C5-N6-N7 38°; C5-N6-N7-H28 114°; C10-C11-C13-N14 -3° | 0.073
4: C1-C2-N4-C5 170°; C2-N4-C5-N6 -36°; N4-C5-N6-N7 -57°; C5-N6-N7-H28 94°; C10-C11-C13-N14 6°; hydrogen bond N6-H···O3 2.18 Å | 0.173
5: C1-C2-N4-C5 180°; C2-N4-C5-N6 -166°; N4-C5-N6-N7 46°; C5-N6-N7-H28 38°; C10-C11-C13-N14 -165°; hydrogen bond N7-H···N14 2.07 Å; hydrogen bond N9-H···O3 2.18 Å | 0.259

CC(=O)N[C@]1(NN)CNC[C@@]1(Cl)/C=N/[C@H]1CC[C@@H](C(C)=O)C1:

1: C1-C2-N4-C5 -174°; C2-N4-C5-N6 -58°; N4-C5-N6-N7 -54°; C5-N6-N7-H28 82°; C10-C11-C13-N14 32° | 0.000
2: C1-C2-N4-C5 -178°; C2-N4-C5-N6 67°; N4-C5-N6-N7 -172°; C5-N6-N7-H28 84°; C10-C11-C13-N14 -158°; hydrogen bond N4-H···O21 2.22 Å; hydrogen bond N6-H···O3 2.20 Å | 0.129
3: C1-C2-N4-C5 -167°; C2-N4-C5-N6 -39°; N4-C5-N6-N7 -54°; C5-N6-N7-H28 90°; C10-C11-C13-N14 20°; hydrogen bond N6-H···O3 2.24 Å | 0.133
4: C1-C2-N4-C5 176°; C2-N4-C5-N6 49°; N4-C5-N6-N7 47°; C5-N6-N7-H28 153°; C10-C11-C13-N14 6°; hydrogen bond N6-H···O3 2.21 Å | 0.136
5: C1-C2-N4-C5 -168°; C2-N4-C5-N6 -28°; N4-C5-N6-N7 -59°; C5-N6-N7-H28 -154°; C10-C11-C13-N14 16°; hydrogen bond N6-H···O3 2.23 Å; hydrogen bond N7-H···O3 2.22 Å | 0.166